Star of single atoms of H, Na and O, Na7H7O6, calculated

Start (Å):
Na (-0.48, 4.64, -0.09); O (-1.07, 2.84, 0.06); O (-1.68, 1.18, 0.04); Na (-2.30, -0.73, 0.10); H (-2.78, -2.37, 0.04); H (-3.56, -4.23, 0.14); Na (-1.78, -3.76, 0.05); H (-0.19, -2.49, -0.01); H (1.34, -1.56, 0.11); O (2.87, -0.43, -0.08); H (4.39, 0.72, -0.01); Na (5.87, 1.80, 0.05); H (2.70, 1.98, 0.00); O (0.84, 2.05, -0.02); Na (-2.77, 1.98, 0.03); Na (-4.56, 2.02, -0.02); O (-4.32, 0.61, -0.08); H (1.65, -3.63, 0.09); O (3.20, -4.72, -0.06); Na (2.81, -2.56, -0.10)

Relaxed: Na7H3O6 and 2 H2
Energy released: 4115 kJ/mol, ±2%

Relaxed positions (Å):
Na 1.74 3.35 -0.53
O -0.51 3.46 -0.68
O -0.15 2.16 -0.53
Na -3.69 -0.93 -0.33
H -6.25 -4.42 -0.16
H -6.96 -4.66 -0.12
Na -0.98 -3.38 0.01
H 1.37 0.09 -0.03
H 1.92 -0.26 0.34
O 4.10 -1.20 1.12
H 4.84 -1.46 1.67
Na 4.17 0.84 0.47
H 4.47 3.49 -0.24
O 3.76 2.85 -0.15
Na -2.42 2.18 -0.51
Na -6.05 1.84 -0.44
O -4.20 1.08 -0.44
H 1.27 -4.89 -0.14
O 1.04 -4.01 0.17
Na 2.67 -2.77 0.77